Deprotonation enthalpies of C=CC1CCCCC1N, computed (isolated molecules, 298.15 K, ±0.5 kcal/mol)

ion formed,atom,deprotonation enthalpy (kcal/mol)
C=CC1CCCCC1[NH-],N,392.0